Geometry and vibrations (calculated, isolated molecules, Å, at the energy minimum):

N[C@@]1(C=O)C[C@@]23CCO[C@@H](Cl)[C@H]2S[C@@H]3CC[C@H]1CCO, C14H22ClNO3S

42
N[C@@]1(C=O)C[C@@]23CCO[C@@H](Cl)[C@H]2S[C@@H]3CC[C@H]1CCO C14H22ClNO3S
C -0.1117 1.1171 1.8585
O 2.1722 1.4152 3.0390
H 2.9818 -1.4098 1.5628
C -3.0992 -0.6751 0.0252
H -1.5149 1.4965 0.1443
H 2.1116 2.1362 0.9914
H 1.4848 -0.5096 3.4139
H 3.2399 -0.2775 3.5471
S -0.7452 0.1257 -3.6512
H -3.0603 0.2459 0.6090
H -0.4338 1.8929 -1.1617
C -2.0106 -0.2188 -2.3958
Cl -3.4167 2.0874 -1.7915
C 0.5693 0.8837 0.5039
H 0.6496 -1.2206 1.0066
H -2.2165 -1.2826 -2.5361
C 2.3479 -0.0025 2.9800
H -1.1943 -1.2487 0.7301
H -1.6982 -2.1769 -0.6883
C -0.6852 1.1086 -0.4478
C 1.0598 -1.5337 -1.8783
C 1.3348 -0.4950 0.5716
N 1.5263 1.9410 0.1879
H 2.6808 -0.3862 -1.0991
C 0.2186 -0.3172 -2.1258
O -0.5941 0.2594 2.5596
H 0.8817 0.5314 -1.9760
C -1.6693 -1.1801 -0.2454
H -4.0592 0.2052 -3.0066
H 0.4553 -2.4112 -1.6416
H 2.5379 -1.9766 -0.3813
C 2.5462 -0.4094 1.5353
C 1.9606 -1.1102 -0.7097
H -0.2282 2.1902 2.1025
H 1.0436 2.7982 -0.0460
C -1.0357 -0.1623 -1.2078
O -3.9317 -0.4466 -1.1269
H 1.9455 1.6582 3.9384
H -3.6495 -1.4122 0.6032
H 3.3105 0.2379 1.0978
H 1.6882 -1.7841 -2.7335
C -3.3925 0.3159 -2.1578

Harmonic vibrations (cm^-1): 52, 80, 85, 111, 121, 140, 150, 161, 173, 204, 220, 228, 243, 268, 288, 299, 312, 330, 344, 345, 375, 387, 412, 422, 447, 468, 487, 502, 507, 516, 559, 594, 611, 640, 677, 726, 773, 786, 812, 844, 862, 879, 890, 898, 935, 946, 966, 980, 983, 994, 1021, 1031, 1034, 1060, 1074, 1075, 1107, 1112, 1122, 1138, 1147, 1171, 1181, 1195, 1199, 1229, 1235, 1261, 1272, 1280, 1288, 1299, 1301, 1316, 1320, 1329, 1335, 1349, 1361, 1364, 1367, 1382, 1389, 1396, 1401, 1415, 1416, 1436, 1459, 1475, 1492, 1500, 1503, 1504, 1524, 1527, 1678, 1762, 2912, 3025, 3025, 3029, 3037, 3043, 3048, 3055, 3062, 3070, 3077, 3079, 3084, 3094, 3098, 3104, 3130, 3133, 3139, 3500, 3585, 3847
Zero-point energy: 939 kJ/mol
Entropy at 298.15 K (vibrations below 60 cm^-1 counted as 60): 575.1 J/(mol K)
Rotational constants (GHz): 0.493, 0.217, 0.187

N[C@@]1(C=O)C[C@@]23CCO[C@@H](Cl)[C@H]2S[C@H]3CC[C@@H]1CCO, C14H22ClNO3S

42
N[C@@]1(C=O)C[C@@]23CCO[C@@H](Cl)[C@H]2S[C@H]3CC[C@@H]1CCO C14H22ClNO3S
N 1.8906 -1.5846 -0.3561
H -0.2371 -0.9786 1.4509
C -0.2830 2.1911 0.8579
H 1.5054 -2.2021 -1.0619
C 2.8233 1.4657 -0.0305
C -2.8266 -0.3751 1.0084
H 4.5019 0.1859 0.3636
H -1.4910 -0.1657 -2.1303
C -0.3606 -0.8627 0.3733
H -0.5420 3.0951 1.4135
H 0.4585 1.1562 -1.7072
C -2.2000 -0.2746 -1.3133
H 4.8315 1.5012 -0.7616
H 3.1352 2.2422 0.6733
H -0.5162 -1.8646 -0.0171
C 0.7884 0.1086 -1.6172
O 3.9212 -0.0752 -1.6086
H 2.3934 1.9886 -0.8891
H -3.6692 0.1935 0.6012
C 1.7735 0.6052 0.6969
H 2.3322 -0.0239 1.3992
H 0.0136 2.5333 -0.1378
H -3.0195 0.4247 -1.4920
H 0.4500 0.8947 2.3819
H -1.9218 -2.4324 -1.3009
H -4.2888 -1.8795 1.5427
C -2.7385 -1.7115 -1.3629
H 1.5058 2.2351 2.0351
H -2.3555 1.9952 0.3344
C -3.3740 -1.7760 0.9685
Cl -2.2791 -3.0368 1.6607
C 0.8681 1.4853 1.5661
C 4.0913 0.7516 -0.4825
O -3.7132 -2.0331 -0.3558
H 1.9281 -2.0929 0.5187
C -1.5557 1.3751 0.7468
H 3.3632 -0.8130 -1.3146
H -3.2628 -1.8828 -2.2987
C -1.6360 -0.0372 0.0951
C 1.0208 -0.4120 -0.2103
S -2.2107 0.6755 2.3575
O 0.8850 -0.5895 -2.5971

Harmonic vibrations (cm^-1): 43, 56, 74, 91, 111, 121, 136, 164, 174, 200, 212, 234, 257, 294, 303, 309, 321, 343, 351, 373, 398, 402, 410, 431, 464, 473, 486, 502, 532, 578, 592, 620, 657, 685, 749, 750, 777, 793, 802, 842, 846, 860, 882, 913, 945, 951, 957, 974, 979, 990, 1004, 1019, 1027, 1065, 1085, 1098, 1114, 1122, 1126, 1129, 1142, 1159, 1161, 1183, 1201, 1219, 1232, 1241, 1263, 1278, 1287, 1296, 1307, 1322, 1325, 1342, 1350, 1365, 1368, 1381, 1383, 1390, 1401, 1405, 1408, 1420, 1426, 1433, 1475, 1476, 1487, 1491, 1501, 1508, 1511, 1521, 1626, 1772, 2961, 2981, 3002, 3006, 3022, 3026, 3043, 3048, 3048, 3057, 3066, 3068, 3071, 3083, 3090, 3129, 3132, 3133, 3135, 3484, 3577, 3611
Zero-point energy: 939 kJ/mol
Entropy at 298.15 K (vibrations below 60 cm^-1 counted as 60): 577.2 J/(mol K)
Rotational constants (GHz): 0.491, 0.212, 0.186